**Isomers, calculated (isolated molecules, 298.15 K)**

C12H11F2N3 (±0.7 kcal/mol)

isomer	enthalpy above the lowest of these (kcal/mol)
C=C[C@]12CC[C@H]1[C@H]2/N=C(\F)c1cnnc(F)c1	42.4
C[C@H](c1ccccc1)c1cc(C(F)F)nnn1	0.0

C7H11N3O2S (±0.2 kcal/mol)

isomer	enthalpy above the lowest of these (kcal/mol)
OCc1csc(CNC/C=N\O)n1	0.3
OCc1csc(CNC/C=N/O)n1	0.0

C14H22F2O (±0.7 kcal/mol)

isomer	enthalpy above the lowest of these (kcal/mol)
FC(F)[C@H]1CCCC[C@H]2C[C@@H]3CCCO[C@@H]3[C@@H]21	6.7
O=C[C@H]1CCC[C@H](CC(F)(F)C2CCCC2)C1	0.0

C14H24O6 (±0.3 kcal/mol)

isomer	enthalpy above the lowest of these (kcal/mol)
C[C@H]1[C@H](CO)[C@H](C(=O)OCCCO)CCC[C@@H]1C(=O)O	5.2
C[C@H]1[C@H](CO)[C@H](C(=O)OCCCO)CCC[C@H]1C(=O)O	3.7
C[C@H]1[C@H](CO)[C@@H](C(=O)OCCCO)CCC[C@H]1C(=O)O	1.7
C[C@H]1[C@@H](CO)[C@H](C(=O)OCCCO)CCC[C@H]1C(=O)O	0.0

C13H13FO2S (±0.7 kcal/mol)

isomer	enthalpy above the lowest of these (kcal/mol)
CS(=O)(=O)/C=C/C=C/C=C/c1ccc(F)cc1	12.9
CS(=O)(=O)[C@@H]1C=C[C@@H](c2ccc(F)cc2)C=C1	0.0

C10H13NO4S (±0.3 kcal/mol)

isomer	enthalpy above the lowest of these (kcal/mol)
COc1ccc(N[C@H](C(=O)O)[S@](C)=O)cc1	3.4
COc1ccc(N[C@H](C(=O)O)[S@@](C)=O)cc1	0.0

C9H9Cl (±0.2 kcal/mol)

isomer	enthalpy above the lowest of these (kcal/mol)
C/C=C\c1ccc(Cl)cc1	1.9
C/C=C/c1ccc(Cl)cc1	0.0

C8H13NO (±0.2 kcal/mol)

isomer	enthalpy above the lowest of these (kcal/mol)
C=C(C)C(=C)CO/C=C/N	3.5
C=C(C)C(=C)CO/C=C\N	0.0